## Bond strengths (calculated, isolated molecules, 298.15 K, from a machine-learned potential, ±0.5 kcal/mol)

### O=C(NCF)NCCc1ccccc1

bond	radicals formed	bond dissociation enthalpy (kcal/mol)
C-H	O=C(NCF)NCCc1cc[c]cc1 + hydrogen atom, [H]	112.9
C-H	O=C(NCF)NCCc1c[c]ccc1 + hydrogen atom, [H]	112.5
C-H	O=C(NCF)NCCc1[c]cccc1 + hydrogen atom, [H]	112.4
C-F	[CH2]NC(=O)NCCc1ccccc1 + fluorine atom, [F]	110.5
N-H	O=C([N]CCc1ccccc1)NCF + hydrogen atom, [H]	106.0
C-C	[CH2]CNC(=O)NCF + phenyl radical, [c]1ccccc1	105.0
N-H	O=C([N]CF)NCCc1ccccc1 + hydrogen atom, [H]	104.7
C-H	O=C(N[CH]F)NCCc1ccccc1 + hydrogen atom, [H]	98.9
C-N	O=[C]NCF + [NH]CCc1ccccc1	97.3
C-N	[NH]C(=O)NCCc1ccccc1 + [CH2]F	97.0
C-N	O=[C]NCCc1ccccc1 + [NH]CF	94.6
C-N	[NH]C(=O)NCF + [CH2]Cc1ccccc1	94.5
C-H	O=C(N[CH]Cc1ccccc1)NCF + hydrogen atom, [H]	94.4
C-H	O=C(NCF)NC[CH]c1ccccc1 + hydrogen atom, [H]	90.7
C-C	[CH2]NC(=O)NCF + benzyl radical, [CH2]c1ccccc1	73.8

### CC(=O)NCC(C)CC#N

bond	radicals formed	bond dissociation enthalpy (kcal/mol)
C-C	[CH2]C(C)CNC(C)=O + [C]#N	122.8
N-H	CC(=O)[N]CC(C)CC#N + hydrogen atom, [H]	107.5
C-H	[CH2]C(CC#N)CNC(C)=O + hydrogen atom, [H]	102.6
C-H	[CH2]C(=O)NCC(C)CC#N + hydrogen atom, [H]	98.4
C-H	C[C](CC#N)CNC(C)=O + hydrogen atom, [H]	98.2
C-N	CC([NH])=O + [CH2]C(C)CC#N	97.5
C-N	acetyl radical, C[C]=O + CC(C[NH])CC#N	96.6
C-H	CC(=O)N[CH]C(C)CC#N + hydrogen atom, [H]	94.3
C-H	CC(=O)NCC(C)[CH]C#N + hydrogen atom, [H]	92.7
C-C	CC(=O)NC[CH]CC#N + methyl radical, [CH3]	90.5
C-C	methyl radical, [CH3] + CC(CC#N)CN[C]=O	88.8
C-C	[CH2]NC(C)=O + C[CH]CC#N	84.9
C-C	C[CH]CNC(C)=O + [CH2]C#N	84.3